# Conformers of CC(=O)[P@H]CC(N)=O (computed, gas phase, atoms numbered as in the SMILES, hydrogens last, from a machine-learned potential, ±0.4 kJ/mol)

conformer	shape	relative energy (kJ/mol)
1	C1-C2-P4-C5 155°; C2-P4-C5-C6 -67°; P4-C5-C6-N7 94°; C5-C6-N7-H15 -172°; hydrogen bond N7-H···O3 2.18 Å	0.00
2	C1-C2-P4-C5 157°; C2-P4-C5-C6 -68°; P4-C5-C6-N7 94°; C5-C6-N7-H15 -16°; hydrogen bond N7-H···O3 2.17 Å	0.10
3	C1-C2-P4-C5 155°; C2-P4-C5-C6 96°; P4-C5-C6-N7 -76°; C5-C6-N7-H15 4°; hydrogen bond N7-H···O3 2.06 Å	2.00
4	C1-C2-P4-C5 155°; C2-P4-C5-C6 -167°; P4-C5-C6-N7 -115°; C5-C6-N7-H15 0°	14.76